## Bond lengths and angles, calculated (gas phase, atoms numbered as in the SMILES, hydrogens last)

### CCCCc1cccc(C(C)C)c1

bond: length (Å)
- C1-C2: 1.522
- C2-C3: 1.522
- C3-C4: 1.531
- C4-C5: 1.505
- C5:C6: 1.397
- C6:C7: 1.388
- C7:C8: 1.393
- C8:C9: 1.392
- C9-C10: 1.511
- C10-C11: 1.528
- C10-C12: 1.528
- C9:C13: 1.397
- C13:C5: 1.392

angle: value (degrees)
- C1-C2-C3: 112.2
- C2-C3-C4: 113.4
- C3-C4-C5: 112.7
- C4-C5-C6: 120.3
- C4-C5-C13: 121.1
- C6-C5-C13: 118.6
- C5-C6-C7: 120.4
- C6-C7-C8: 120.2
- C7-C8-C9: 120.6
- C8-C9-C10: 120.8
- C8-C9-C13: 118.4
- C10-C9-C13: 120.8
- C9-C10-C11: 111.5
- C9-C10-C12: 111.4

### C#CCC[C@@H](CN)OC(F)(F)F

bond: length (Å)
- C1#C2: 1.205
- C2-C3: 1.462
- C3-C4: 1.530
- C4-C5: 1.513
- C5-C6: 1.524
- C6-N7: 1.452
- C5-O8: 1.456
- O8-C9: 1.334
- C9-F10: 1.322
- C9-F11: 1.338
- C9-F12: 1.340

angle: value (degrees)
- C1-C2-C3: 178.0
- C2-C3-C4: 112.1
- C3-C4-C5: 113.1
- C4-C5-C6: 113.8
- C4-C5-O8: 106.5
- C6-C5-O8: 108.4
- C5-C6-N7: 116.3
- C5-O8-C9: 116.0
- O8-C9-F10: 108.5
- O8-C9-F11: 112.6
- O8-C9-F12: 112.9
- F10-C9-F11: 108.1
- F10-C9-F12: 108.2
- F11-C9-F12: 106.3

### Cc1nc(N(C)C=O)c2cc(OC(=O)c3cccs3)ncc2n1

bond: length (Å)
- C1-C2: 1.493
- C2:N3: 1.368
- N3:C4: 1.307
- C4-N5: 1.392
- N5-C6: 1.460
- N5-C7: 1.386
- C7=O8: 1.207
- C4:C9: 1.436
- C9:C10: 1.407
- C10:C11: 1.372
- C11-O12: 1.381
- O12-C13: 1.365
- C13=O14: 1.203
- C13-C15: 1.461
- C15:C16: 1.374
- C16:C17: 1.414
- C17:C18: 1.371
- C18:S19: 1.704
- C11:N20: 1.337
- N20:C21: 1.316
- C21:C22: 1.414
- C22:N23: 1.363
- N23:C2: 1.309
- C22:C9: 1.405
- S19:C15: 1.715

angle: value (degrees)
- C1-C2-N3: 115.2
- C1-C2-N23: 118.9
- N3-C2-N23: 125.9
- C2-N3-C4: 118.4
- N3-C4-N5: 117.0
- N3-C4-C9: 121.3
- N5-C4-C9: 121.7
- C4-N5-C6: 118.5
- C4-N5-C7: 121.2
- C6-N5-C7: 117.5
- N5-C7-O8: 123.1
- C4-C9-C10: 126.7
- C4-C9-C22: 114.8
- C10-C9-C22: 118.5

### CC(=O)OC[C@@H](N)CN(C)C

bond: length (Å)
- C1-C2: 1.500
- C2=O3: 1.204
- C2-O4: 1.346
- O4-C5: 1.439
- C5-C6: 1.513
- C6-N7: 1.456
- C6-C8: 1.520
- C8-N9: 1.456
- N9-C10: 1.452
- N9-C11: 1.453

angle: value (degrees)
- C1-C2-O3: 125.3
- C1-C2-O4: 110.8
- O3-C2-O4: 123.9
- C2-O4-C5: 115.8
- O4-C5-C6: 110.6
- C5-C6-N7: 109.5
- C5-C6-C8: 109.3
- N7-C6-C8: 108.3
- C6-C8-N9: 112.0
- C8-N9-C10: 110.4
- C8-N9-C11: 111.4
- C10-N9-C11: 109.9

### CC(=O)Oc1cccc(C(=O)NCCO)c1

bond: length (Å)
- C1-C2: 1.497
- C2=O3: 1.199
- C2-O4: 1.364
- O4-C5: 1.390
- C5:C6: 1.385
- C6:C7: 1.391
- C7:C8: 1.388
- C8:C9: 1.393
- C9-C10: 1.495
- C10=O11: 1.227
- C10-N12: 1.351
- N12-C13: 1.459
- C13-C14: 1.525
- C14-O15: 1.406
- C9:C16: 1.393
- C16:C5: 1.386

angle: value (degrees)
- C1-C2-O3: 126.1
- C1-C2-O4: 109.7
- O3-C2-O4: 124.1
- C2-O4-C5: 119.2
- O4-C5-C6: 116.5
- O4-C5-C16: 121.9
- C6-C5-C16: 121.4
- C5-C6-C7: 119.2
- C6-C7-C8: 120.3
- C7-C8-C9: 119.8
- C8-C9-C10: 117.9
- C8-C9-C16: 120.3
- C10-C9-C16: 121.8
- C9-C10-O11: 121.2

### ON[C@@]12CCC[C@@H]1N[C@@](Cl)([C@@H](O)Oc1nnc[nH]1)CC2

bond: length (Å)
- O1-N2: 1.442
- N2-C3: 1.467
- C3-C4: 1.541
- C4-C5: 1.542
- C5-C6: 1.530
- C6-C7: 1.530
- C7-N8: 1.457
- N8-C9: 1.408
- C9-Cl10: 1.865
- C9-C11: 1.524
- C11-O12: 1.369
- C11-O13: 1.449
- O13-C14: 1.328
- C14:N15: 1.304
- N15:N16: 1.393
- N16:C17: 1.299
- C17:N18: 1.371
- C9-C19: 1.521
- C19-C20: 1.521
- C7-C3: 1.538
- N18:C14: 1.354
- C20-C3: 1.530

angle: value (degrees)
- O1-N2-C3: 108.5
- N2-C3-C4: 111.5
- N2-C3-C7: 113.6
- N2-C3-C20: 106.7
- C4-C3-C7: 104.3
- C4-C3-C20: 110.9
- C7-C3-C20: 109.8
- C3-C4-C5: 106.3
- C4-C5-C6: 104.8
- C5-C6-C7: 101.1
- C6-C7-N8: 120.1
- C6-C7-C3: 103.7
- N8-C7-C3: 112.3
- C7-N8-C9: 121.1